Computed bond lengths and angles (isolated molecules, atoms numbered as in the SMILES, hydrogens last)

FC(F)(F)[C@H]1C[C@@H]2CCCSCC[C@H]2O1:

| bond | length (Å) |
| --- | --- |
| F1-C2 | 1.338 |
| C2-F3 | 1.331 |
| C2-F4 | 1.341 |
| C2-C5 | 1.517 |
| C5-C6 | 1.523 |
| C6-C7 | 1.530 |
| C7-C8 | 1.529 |
| C8-C9 | 1.525 |
| C9-C10 | 1.526 |
| C10-S11 | 1.813 |
| S11-C12 | 1.815 |
| C12-C13 | 1.523 |
| C13-C14 | 1.520 |
| C14-O15 | 1.441 |
| O15-C5 | 1.411 |
| C14-C7 | 1.534 |

| angle | value (degrees) |
| --- | --- |
| F1-C2-F3 | 107.5 |
| F1-C2-F4 | 107.3 |
| F1-C2-C5 | 112.4 |
| F3-C2-F4 | 107.6 |
| F3-C2-C5 | 111.8 |
| F4-C2-C5 | 110.1 |
| C2-C5-C6 | 112.7 |
| C2-C5-O15 | 108.2 |
| C6-C5-O15 | 106.8 |
| C5-C6-C7 | 103.8 |
| C6-C7-C8 | 111.1 |
| C6-C7-C14 | 100.7 |
| C8-C7-C14 | 117.2 |
| C7-C8-C9 | 116.0 |

FC(F)(F)[C@H]1C[C@@H]2CCCSCC[C@@H]2O1:

| bond | length (Å) |
| --- | --- |
| F1-C2 | 1.341 |
| C2-F3 | 1.333 |
| C2-F4 | 1.336 |
| C2-C5 | 1.515 |
| C5-C6 | 1.530 |
| C6-C7 | 1.534 |
| C7-C8 | 1.536 |
| C8-C9 | 1.529 |
| C9-C10 | 1.525 |
| C10-S11 | 1.815 |
| S11-C12 | 1.812 |
| C12-C13 | 1.519 |
| C13-C14 | 1.512 |
| C14-O15 | 1.439 |
| O15-C5 | 1.412 |
| C14-C7 | 1.533 |

| angle | value (degrees) |
| --- | --- |
| F1-C2-F3 | 107.5 |
| F1-C2-F4 | 107.5 |
| F1-C2-C5 | 110.2 |
| F3-C2-F4 | 107.5 |
| F3-C2-C5 | 111.8 |
| F4-C2-C5 | 112.1 |
| C2-C5-C6 | 112.6 |
| C2-C5-O15 | 109.1 |
| C6-C5-O15 | 106.9 |
| C5-C6-C7 | 102.8 |
| C6-C7-C8 | 112.3 |
| C6-C7-C14 | 99.4 |
| C8-C7-C14 | 114.3 |
| C7-C8-C9 | 115.6 |

COc1ccc([C@H](N)CC2CC2)cc1:

| bond | length (Å) |
| --- | --- |
| C1-O2 | 1.413 |
| O2-C3 | 1.361 |
| C3:C4 | 1.393 |
| C4:C5 | 1.394 |
| C5:C6 | 1.390 |
| C6-C7 | 1.509 |
| C7-N8 | 1.465 |
| C7-C9 | 1.529 |
| C9-C10 | 1.503 |
| C10-C11 | 1.500 |
| C11-C12 | 1.506 |
| C6:C13 | 1.396 |
| C13:C14 | 1.385 |
| C14:C3 | 1.394 |
| C12-C10 | 1.503 |

| angle | value (degrees) |
| --- | --- |
| C1-O2-C3 | 116.9 |
| O2-C3-C4 | 124.5 |
| O2-C3-C14 | 115.8 |
| C4-C3-C14 | 119.7 |
| C3-C4-C5 | 119.6 |
| C4-C5-C6 | 121.4 |
| C5-C6-C7 | 121.0 |
| C5-C6-C13 | 118.2 |
| C7-C6-C13 | 120.7 |
| C6-C7-N8 | 109.8 |
| C6-C7-C9 | 111.5 |
| N8-C7-C9 | 108.2 |
| C7-C9-C10 | 113.2 |
| C9-C10-C11 | 119.5 |

CC(=O)CC(=O)CC(=O)Oc1ccccc1:

| bond | length (Å) |
| --- | --- |
| C1-C2 | 1.499 |
| C2=O3 | 1.213 |
| C2-C4 | 1.518 |
| C4-C5 | 1.511 |
| C5=O6 | 1.206 |
| C5-C7 | 1.527 |
| C7-C8 | 1.504 |
| C8=O9 | 1.204 |
| C8-O10 | 1.346 |
| O10-C11 | 1.400 |
| C11:C12 | 1.383 |
| C12:C13 | 1.391 |
| C13:C14 | 1.390 |
| C14:C15 | 1.392 |
| C15:C16 | 1.390 |
| C16:C11 | 1.385 |

| angle | value (degrees) |
| --- | --- |
| C1-C2-O3 | 122.8 |
| C1-C2-C4 | 116.5 |
| O3-C2-C4 | 120.7 |
| C2-C4-C5 | 111.1 |
| C4-C5-O6 | 121.7 |
| C4-C5-C7 | 118.9 |
| O6-C5-C7 | 119.3 |
| C5-C7-C8 | 115.1 |
| C7-C8-O9 | 124.7 |
| C7-C8-O10 | 111.1 |
| O9-C8-O10 | 124.2 |
| C8-O10-C11 | 116.4 |
| O10-C11-C12 | 118.7 |
| O10-C11-C16 | 119.0 |

CO[C@H]1CC[C@H](F)[C@H]([N+](=O)[O-])O1:

| bond | length (Å) |
| --- | --- |
| C1-O2 | 1.421 |
| O2-C3 | 1.394 |
| C3-C4 | 1.513 |
| C4-C5 | 1.524 |
| C5-C6 | 1.513 |
| C6-F7 | 1.387 |
| C6-C8 | 1.519 |
| C8-N9 | 1.510 |
| N9=O10 | 1.209 |
| N9-O11 | 1.224 |
| C8-O12 | 1.385 |
| O12-C3 | 1.427 |

| angle | value (degrees) |
| --- | --- |
| C1-O2-C3 | 112.7 |
| O2-C3-C4 | 108.4 |
| O2-C3-O12 | 111.2 |
| C4-C3-O12 | 110.9 |
| C3-C4-C5 | 110.3 |
| C4-C5-C6 | 110.1 |
| C5-C6-F7 | 109.4 |
| C5-C6-C8 | 109.3 |
| F7-C6-C8 | 108.1 |
| C6-C8-N9 | 108.7 |
| C6-C8-O12 | 113.4 |
| N9-C8-O12 | 107.6 |
| C8-N9-O10 | 119.5 |
| C8-N9-O11 | 114.0 |

CO[C@H]1CC[C@H](F)[C@@H]([N+](=O)[O-])O1:

| bond | length (Å) |
| --- | --- |
| C1-O2 | 1.425 |
| O2-C3 | 1.387 |
| C3-C4 | 1.512 |
| C4-C5 | 1.523 |
| C5-C6 | 1.509 |
| C6-F7 | 1.395 |
| C6-C8 | 1.523 |
| C8-N9 | 1.538 |
| N9=O10 | 1.215 |
| N9-O11 | 1.221 |
| C8-O12 | 1.378 |
| O12-C3 | 1.436 |

| angle | value (degrees) |
| --- | --- |
| C1-O2-C3 | 113.1 |
| O2-C3-C4 | 108.6 |
| O2-C3-O12 | 111.1 |
| C4-C3-O12 | 111.2 |
| C3-C4-C5 | 110.0 |
| C4-C5-C6 | 109.4 |
| C5-C6-F7 | 108.9 |
| C5-C6-C8 | 112.6 |
| F7-C6-C8 | 104.8 |
| C6-C8-N9 | 110.4 |
| C6-C8-O12 | 115.1 |
| N9-C8-O12 | 110.6 |
| C8-N9-O10 | 116.1 |
| C8-N9-O11 | 118.1 |